Enthalpies of isomers, computed (gas phase, 298.15 K):

C11H20S (±0.9 kJ/mol):

| isomer | ΔH relative to the lowest isomer listed (kJ/mol) |
| --- | --- |
| C[C@@H]1SCC[C@@H]2CCCCC[C@@H]21 | 0.0 |
| C[C@@H]1SCC[C@H]2CCCCC[C@@H]21 | 7.0 |
| C[C@@H]1SCC[C@@H]2CCCCC[C@H]21 | 3.1 |
| C[C@@H]1SCC[C@H]2CCCCC[C@H]21 | 11.8 |

C8H20N3P (±0.9 kJ/mol):

| isomer | ΔH relative to the lowest isomer listed (kJ/mol) |
| --- | --- |
| CN(C)[C@@H]1C[C@H](NN)[C@H]1P(C)C | 0.0 |
| CN(C)[C@@H]1C[C@@H](NN)[C@H]1P(C)C | 11.1 |
| CN(C)[C@@H]1C[C@H](NN)[C@@H]1P(C)C | 9.5 |
| CN(C)[C@@H]1C[C@@H](NN)[C@@H]1P(C)C | 8.7 |

C11H16 (±0.9 kJ/mol):

| isomer | ΔH relative to the lowest isomer listed (kJ/mol) |
| --- | --- |
| C=CC/C(=C\C1CC1)C1CC1 | 0.0 |
| C=CC/C(=C/C1CC1)C1CC1 | 1.1 |

C9H12O3 (±0.9 kJ/mol):

| isomer | ΔH relative to the lowest isomer listed (kJ/mol) |
| --- | --- |
| CC(=O)O/C=C/C=C\C=C/CO | 8.5 |
| CC(=O)O/C=C/C=C/C=C\CO | 2.2 |
| CC(=O)O/C=C/C=C\C=C\CO | 1.0 |
| CC(=O)O/C=C/C=C/C=C/CO | 0.0 |

C10H12N2OS (±3 kJ/mol):

| isomer | ΔH relative to the lowest isomer listed (kJ/mol) |
| --- | --- |
| C(=N\[C@@H]1OCCCS1)/c1cccnc1 | 44.4 |
| CC1(O[C@@H]2Cc3nccnc3S2)CC1 | 84.0 |
| COC[C@@H](c1cccs1)n1cccn1 | 94.4 |
| O=C(c1nccs1)N1CC[C@@H]2CC[C@@H]21 | 2.8 |
| C[C@@H](c1cncs1)c1cccn1CO | 0.0 |

C4H5NO2 (±1.4 kJ/mol):

| isomer | ΔH relative to the lowest isomer listed (kJ/mol) |
| --- | --- |
| O=[N+]([O-])[C@@H]1C=CC1 | 333.7 |
| CC1=C[C@@H]1[N+](=O)[O-] | 384.5 |
| COc1cnoc1 | 150.7 |
| OCc1cnco1 | 0.0 |
| COc1ccno1 | 121.7 |
| C=C[C@@H](O)OC#N | 87.8 |